Reaction energies (calculated, gas phase, 298.15 K, ±0.4 to 1.2 kcal/mol)

reaction	heat of reaction (kcal/mol)	Gibbs energy of reaction (kcal/mol)
CPF + chlorine, ClCl -> FPCCl + hydrogen chloride, Cl	-24.3	-24.0
O=P(O)(O)OCCl + water, O -> phosphoric acid, O=P(O)(O)O + OCCl	-0.1	-1.3
O=P(O)(O)OCCl + water, O -> O=P(O)(O)OCO + hydrogen chloride, Cl	-3.0	-2.4
O=P(O)(O)OCCl + chlorine, ClCl -> O=P(O)(O)OC(Cl)Cl + hydrogen chloride, Cl	-24.4	-24.0
CC(C)(C)c1cc(NS(=O)(=O)C23CCCC2NNC3)n[nH]1 + methane, C -> ethane, CC + CC(C)c1cc(NS(=O)(=O)C23CCCC2NNC3)n[nH]1	5.8	3.8
CC(C)(C)c1cc(NS(=O)(=O)C23CCCC2NNC3)n[nH]1 + methane, C -> isobutane, CC(C)C + Cc1cc(NS(=O)(=O)C23CCCC2NNC3)n[nH]1	6.3	3.1
CC(C)(C)c1cc(NS(=O)(=O)C23CCCC2NNC3)n[nH]1 + nitric acid, O[N+](=O)[O-] -> CC(C)(C)c1[nH]nc(NS(=O)(=O)C23CCCC2NNC3)c1[N+](=O)[O-] + water, O	-25.9	-23.7
CC(C)(C)c1cc(NS(=O)(=O)C23CCCC2NNC3)n[nH]1 + chlorine, ClCl -> CC(C)(C)c1cc(NS(=O)(=O)C23CCCC2(Cl)NNC3)n[nH]1 + hydrogen chloride, Cl	-26.8	-26.0